## Molecules in contact (calculated, gas phase, best geometry found, against the relaxed molecules far apart, machine-learned potential, ±0.004 eV)

pair               energy gained on contact (eV)  closest contact
C=CN(C)CCl with N  0.207                          H···H 2.51 Å